**Computed reaction enthalpies from bond strengths (isolated molecules, 298.15 K, bond dissociation enthalpies in kcal/mol, from a machine-learned potential, ±0.5 kcal/mol)**

CNC(=O)OCCl + [H][H] → CCl + CNC(=O)O; broken C-O in CNC(=O)OCCl 85.4, H-H in [H][H] 104.1; formed C-H in CCl 99.1, O-H in CNC(=O)O 110.1; ΔH 189.5 - 209.2 = -19.7 kcal/mol

N#CC(O)CC(=O)O + C → CC(C(=O)O)C(O)C#N + [H][H]; broken C-H in N#CC(O)CC(=O)O 98.8, C-H in C 104.7; formed C-C in CC(C(=O)O)C(O)C#N 88.1, H-H in [H][H] 104.1; ΔH 203.5 - 192.2 = 11.3 kcal/mol